Bond dissociation enthalpy by substituent, computed (isolated molecules, 298.15 K, from a machine-learned potential, ±3 kJ/mol)

substituent,molecule,product,bond dissociation enthalpy (kJ/mol)
2-thienyl,CC(C)(C)CC(Br)c1cccs1,CC(C)(C)C[C](Br)c1cccs1 + [H],347.1
formyl,CC(C)(C)CC(Br)C=O,CC(C)(C)C[C](Br)C=O + [H],357.6
4-cyanophenyl,CC(C)(C)CC(Br)c1ccc(C#N)cc1,CC(C)(C)C[C](Br)c1ccc(C#N)cc1 + [H],358.5
4-chlorophenyl,CC(C)(C)CC(Br)c1ccc(Cl)cc1,CC(C)(C)C[C](Br)c1ccc(Cl)cc1 + [H],361.7
isopropyl,CC(C)C(Br)CC(C)(C)C,CC(C)[C](Br)CC(C)(C)C + [H],396.6